Calculated conformers of CCCNC(=O)c1cccc(OC(C)=O)c1 (isolated molecules, atoms numbered as in the SMILES, hydrogens last, ±0.4 kJ/mol)

conformer: shape | relative energy (kJ/mol)
- 1: C1-C2-C3-N4 -179°; C2-C3-N4-C5 80°; C3-N4-C5-O6 5°; N4-C5-C7-C8 154°; C10-C11-O12-C13 -131° | 0.00
- 2: C1-C2-C3-N4 178°; C2-C3-N4-C5 -84°; C3-N4-C5-O6 0°; N4-C5-C7-C8 152°; C10-C11-O12-C13 -132° | 0.83
- 3: C1-C2-C3-N4 -63°; C2-C3-N4-C5 -82°; C3-N4-C5-O6 0°; N4-C5-C7-C8 154°; C10-C11-O12-C13 -130° | 0.93
- 4: C1-C2-C3-N4 180°; C2-C3-N4-C5 -79°; C3-N4-C5-O6 -5°; N4-C5-C7-C8 23°; C10-C11-O12-C13 -62° | 2.29
- 5: C1-C2-C3-N4 179°; C2-C3-N4-C5 -79°; C3-N4-C5-O6 -5°; N4-C5-C7-C8 22°; C10-C11-O12-C13 57° | 2.87